**Geometry and vibrations, computed (gas phase, Å, at the energy minimum)**

C#C[C@H](O)/C=C/c1ccc([N+](=O)[O-])cc1, C11H9NO3:

24
C#C[C@H](O)/C=C/c1ccc([N+](=O)[O-])cc1 C11H9NO3
C -1.8720 4.2284 -0.2629
C -2.2694 3.1440 -0.6064
C -2.7795 1.8212 -0.9853
O -4.0108 1.5315 -0.3334
C -1.7916 0.7108 -0.7497
C -0.5608 0.8682 -0.2546
C 0.4036 -0.2073 0.0019
C 1.5461 0.0844 0.7535
C 2.4869 -0.8932 1.0436
C 2.2738 -2.1736 0.5619
N 3.2611 -3.2171 0.8576
O 4.2239 -2.9080 1.5440
O 3.0601 -4.3326 0.3998
C 1.1596 -2.5007 -0.1987
C 0.2304 -1.5126 -0.4756
H -1.5329 5.1916 0.0288
H -3.0354 1.8425 -2.0458
H -3.8537 1.5790 0.6137
H -2.1823 -0.2692 -0.9955
H -0.2312 1.8693 -0.0001
H 1.6946 1.0912 1.1195
H 3.3683 -0.6802 1.6270
H 1.0411 -3.5088 -0.5628
H -0.6300 -1.7586 -1.0808

Vibrational wavenumbers, cm⁻¹: 19, 44, 55, 73, 102, 133, 154, 207, 244, 265, 309, 325, 367, 416, 429, 462, 507, 535, 572, 623, 642, 657, 677, 691, 713, 766, 825, 840, 848, 867, 885, 901, 984, 996, 1004, 1033, 1061, 1100, 1124, 1134, 1201, 1231, 1255, 1285, 1324, 1346, 1346, 1364, 1385, 1421, 1443, 1535, 1582, 1646, 1651, 1705, 2174, 3062, 3162, 3173, 3190, 3202, 3235, 3236, 3460, 3816
Zero-point energy: 466.7 kJ/mol
Entropy at 298.15 K (vibrations below 60 cm^-1 counted as 60): 496.0 J/(mol K)
Rotational constants (GHz): 1.988, 0.215, 0.197

C#C/C=C\[C@H](C)O, C6H8O:

15
C#C/C=C\[C@H](C)O C6H8O
C 1.0866 -2.9097 -0.0104
C 0.1349 -2.1801 -0.1548
C -1.0147 -1.3536 -0.3346
C -0.9856 -0.0134 -0.3306
C 0.2420 0.8220 -0.1485
C 0.1362 1.7080 1.0744
O 0.4046 1.6960 -1.2664
H 1.9264 -3.5457 0.1194
H -1.9557 -1.8683 -0.4778
H -1.9097 0.5322 -0.4819
H 1.1127 0.1683 -0.0555
H 1.0232 2.3333 1.1533
H -0.7368 2.3540 0.9923
H 0.0457 1.1029 1.9746
H 0.4901 1.1540 -2.0536

Vibrational wavenumbers, cm⁻¹: 37, 121, 187, 234, 309, 333, 345, 375, 478, 580, 626, 652, 681, 778, 863, 939, 972, 992, 1072, 1118, 1157, 1245, 1288, 1351, 1393, 1424, 1436, 1493, 1505, 1669, 2157, 3042, 3047, 3130, 3137, 3164, 3184, 3462, 3836
Zero-point energy: 321.9 kJ/mol
Entropy at 298.15 K (vibrations below 60 cm^-1 counted as 60): 365.6 J/(mol K)
Rotational constants (GHz): 4.763, 1.459, 1.428

C#C/C=C/[C@H](O)B(O)O, C5H7BO3:

16
C#C/C=C/[C@H](O)B(O)O C5H7BO3
C 0.9310 3.1449 -2.2010
C 0.5143 2.3771 -1.3671
C 0.0243 1.4944 -0.3612
C -0.3266 0.2265 -0.6131
C -0.8325 -0.7291 0.4214
O -1.1003 -0.1121 1.6797
B 0.2405 -1.8721 0.6975
O 0.6152 -2.6676 -0.3359
O 0.7652 -2.0356 1.9346
H 1.3002 3.8109 -2.9402
H -0.0471 1.8853 0.6455
H -0.2271 -0.1715 -1.6155
H -1.7414 -1.2030 0.0300
H -1.7707 0.5635 1.5567
H 1.2739 -3.3148 -0.0751
H 0.3812 -1.3969 2.5435

Vibrational wavenumbers, cm⁻¹: 45, 74, 124, 141, 206, 257, 282, 311, 384, 442, 468, 522, 532, 603, 617, 655, 657, 716, 774, 870, 942, 990, 1022, 1047, 1063, 1133, 1168, 1281, 1290, 1321, 1349, 1428, 1468, 1679, 2160, 2992, 3175, 3180, 3464, 3816, 3830, 3859
Zero-point energy: 313.0 kJ/mol
Entropy at 298.15 K (vibrations below 60 cm^-1 counted as 60): 409.0 J/(mol K)
Rotational constants (GHz): 3.035, 0.801, 0.704